Bonds broken and formed, calculated (gas phase, 298.15 K, bond dissociation enthalpies in kcal/mol, machine-learned potential, ±0.6 kcal/mol)

CC(=O)NC1COC(OP(=O)(O)O)C1 + hydrogen ([H][H]) → phosphoric acid (O=P(O)(O)O) + CC(=O)NC1CCOC1: ΔH -3.4 kcal/mol
  broken: O-C in CC(=O)NC1COC(OP(=O)(O)O)C1 101.1, H-H in hydrogen ([H][H]) 104.1
  formed: O-H in phosphoric acid (O=P(O)(O)O) 114.7, C-H in CC(=O)NC1CCOC1 93.9

CC(=O)OC1CC(C)CO1 + chloromethane (CCl) → methyl acetate (COC(C)=O) + CC1COC(Cl)C1: ΔH 2.9 kcal/mol
  broken: O-C in CC(=O)OC1CC(C)CO1 90.2, C-Cl in chloromethane (CCl) 83.6
  formed: O-C in methyl acetate (COC(C)=O) 87.2, C-Cl in CC1COC(Cl)C1 83.7